# Computed effects of one substituent (gas phase, 298.15 K, ±0.6 kcal/mol)

## Bond dissociation enthalpy

| substituent | molecule | product | bond dissociation enthalpy (kcal/mol) |
| --- | --- | --- | --- |
| H | NCCC(F)(F)F | [NH2] + [CH2]CC(F)(F)F | 86.0 |
| methylsulfonyl | CS(=O)(=O)C(N)CC(F)(F)F | CS(=O)(=O)[CH]CC(F)(F)F + [NH2] | 88.7 |
| cyano | N#CC(N)CC(F)(F)F | N#C[CH]CC(F)(F)F + [NH2] | 77.2 |
| ethyl | CCC(N)CC(F)(F)F | CC[CH]CC(F)(F)F + [NH2] | 86.1 |
| methyl | CC(N)CC(F)(F)F | C[CH]CC(F)(F)F + [NH2] | 86.1 |
| dimethylphosphino | CP(C)C(N)CC(F)(F)F | CP(C)[CH]CC(F)(F)F + [NH2] | 79.8 |
| fluoromethyl | NC(CF)CC(F)(F)F | [NH2] + FC[CH]CC(F)(F)F | 86.9 |

| substituent | molecule | product | bond dissociation enthalpy (kcal/mol) |
| --- | --- | --- | --- |
| mercapto | CC(=O)Nc1ccc2ccc(S)cc2n1 | CC(=O)Nc1ccc2c[c]c(S)cc2n1 + [H] | 113.5 |
| nitro | CC(=O)Nc1ccc2ccc([N+](=O)[O-])cc2n1 | CC(=O)Nc1ccc2c[c]c([N+](=O)[O-])cc2n1 + [H] | 115.9 |
| methoxycarbonyl | COC(=O)c1ccc2ccc(NC(C)=O)nc2c1 | COC(=O)c1[c]cc2ccc(NC(C)=O)nc2c1 + [H] | 114.4 |
| formyl | CC(=O)Nc1ccc2ccc(C=O)cc2n1 | CC(=O)Nc1ccc2c[c]c(C=O)cc2n1 + [H] | 115.0 |
| ethyl | CCc1ccc2ccc(NC(C)=O)nc2c1 | CCc1[c]cc2ccc(NC(C)=O)nc2c1 + [H] | 112.9 |
| trifluoromethyl | CC(=O)Nc1ccc2ccc(C(F)(F)F)cc2n1 | CC(=O)Nc1ccc2c[c]c(C(F)(F)F)cc2n1 + [H] | 114.7 |
| isopropyl | CC(=O)Nc1ccc2ccc(C(C)C)cc2n1 | CC(=O)Nc1ccc2c[c]c(C(C)C)cc2n1 + [H] | 112.4 |
| H | CC(=O)Nc1ccc2ccccc2n1 | CC(=O)Nc1ccc2c[c]ccc2n1 + [H] | 113.2 |

## Loss of water

| substituent | molecule | product | reaction enthalpy (kcal/mol) |
| --- | --- | --- | --- |
| methylthio | CSCC(=O)CC(O)C#N | CSCC(=O)C=CC#N + O | 7.9 |
| bromo | N#CC(O)CC(=O)CBr | N#CC=CC(=O)CBr + O | 8.3 |
| 4-methoxyphenyl | COc1ccc(CC(=O)CC(O)C#N)cc1 | COc1ccc(CC(=O)C=CC#N)cc1 + O | 8.4 |
| chloro | N#CC(O)CC(=O)CCl | N#CC=CC(=O)CCl + O | 8.6 |
| methoxy | COCC(=O)CC(O)C#N | COCC(=O)C=CC#N + O | 8.7 |
| propargyl | C#CCCC(=O)CC(O)C#N | C#CCCC(=O)C=CC#N + O | 8.3 |
| H | CC(=O)CC(O)C#N | CC(=O)C=CC#N + O | 8.5 |